## Computed bond strengths (gas phase, 298.15 K, from a machine-learned potential, ±2 kJ/mol)

### C#CCCC(=O)C=C

bond: radicals formed | bond dissociation enthalpy (kJ/mol)
C-H: [C]#CCCC(=O)C=C + hydrogen atom, [H] | 557.4
C-C: [C]#C + [CH2]CC(=O)C=C | 524.4
C-H: [CH]=CC(=O)CCC#C + hydrogen atom, [H] | 464.1
C-H: C#CCCC(=O)[C]=C + hydrogen atom, [H] | 456.1
C-C: C#CCC[C]=O + vinyl radical, [CH]=C | 400.6
C-H: C#CC[CH]C(=O)C=C + hydrogen atom, [H] | 391.2
C-H: C#C[CH]CC(=O)C=C + hydrogen atom, [H] | 375.8
C-C: C#CC[CH2] + C=C[C]=O | 354.9
C-C: C#C[CH2] + [CH2]C(=O)C=C | 308.4

### C=C(C)C=CC(=O)Cc1ccc(C#N)cc1

C-C: C=C(C)C=CC(=O)Cc1cc[c]cc1 + [C]#N | 560.7
C-H: C=C(C)C=CC(=O)Cc1c[c]c(C#N)cc1 + hydrogen atom, [H] | 478.6
C-C: C=[C]C + [CH]=CC(=O)Cc1ccc(C#N)cc1 | 478.5
C-H: C=C(C)C=CC(=O)Cc1[c]cc(C#N)cc1 + hydrogen atom, [H] | 473.0
C-H: [CH]=C(C)C=CC(=O)Cc1ccc(C#N)cc1 + hydrogen atom, [H] | 471.5
C-H: C=C(C)C=[C]C(=O)Cc1ccc(C#N)cc1 + hydrogen atom, [H] | 453.6
C-H: C=C(C)[C]=CC(=O)Cc1ccc(C#N)cc1 + hydrogen atom, [H] | 430.7
C-C: [CH]=CC(=C)C + N#Cc1ccc(C[C]=O)cc1 | 410.0
C-C: [CH2]C(=O)C=CC(=C)C + N#Cc1cc[c]cc1 | 409.5
C-H: [CH2]C(=C)C=CC(=O)Cc1ccc(C#N)cc1 + hydrogen atom, [H] | 381.8
C-C: C=[C]C=CC(=O)Cc1ccc(C#N)cc1 + methyl radical, [CH3] | 371.2
C-H: C=C(C)C=CC(=O)[CH]c1ccc(C#N)cc1 + hydrogen atom, [H] | 353.6
C-C: C=C(C)C=C[C]=O + [CH2]c1ccc(C#N)cc1 | 293.5

### C=C(C)CC(=O)C=CC(F)(F)F

C-H: C=C(C)CC(=O)C=[C]C(F)(F)F + hydrogen atom, [H] | 471.9
C-H: [CH]=C(C)CC(=O)C=CC(F)(F)F + hydrogen atom, [H] | 469.2
C-F: C=C(C)CC(=O)C=C[C](F)F + fluorine atom, [F] | 460.3
C-H: C=C(C)CC(=O)[C]=CC(F)(F)F + hydrogen atom, [H] | 460.0
C-C: [CH]=CC(=O)CC(=C)C + F[C](F)F | 450.7
C-C: C=[C]CC(=O)C=CC(F)(F)F + methyl radical, [CH3] | 419.9
C-C: C=C(C)C[C]=O + [CH]=CC(F)(F)F | 401.0
C-C: C=[C]C + [CH2]C(=O)C=CC(F)(F)F | 384.8
C-H: [CH2]C(=C)CC(=O)C=CC(F)(F)F + hydrogen atom, [H] | 371.3
C-H: C=C(C)[CH]C(=O)C=CC(F)(F)F + hydrogen atom, [H] | 341.9
C-C: [CH2]C(=C)C + O=[C]C=CC(F)(F)F | 288.5

### C=C(C)CC(=O)C=Cc1ccncc1

C-C: [CH]=CC(=O)CC(=C)C + [c]1ccncc1 | 487.2
C-H: C=C(C)CC(=O)C=Cc1[c]cncc1 + hydrogen atom, [H] | 472.0
C-H: [CH]=C(C)CC(=O)C=Cc1ccncc1 + hydrogen atom, [H] | 469.0
C-H: C=C(C)CC(=O)[C]=Cc1ccncc1 + hydrogen atom, [H] | 455.7
C-H: C=C(C)CC(=O)C=Cc1c[c]ncc1 + hydrogen atom, [H] | 450.6
C-H: C=C(C)CC(=O)C=[C]c1ccncc1 + hydrogen atom, [H] | 431.4
C-C: C=[C]CC(=O)C=Cc1ccncc1 + methyl radical, [CH3] | 418.8
C-C: C=C(C)C[C]=O + [CH]=Cc1ccncc1 | 403.1
C-C: C=[C]C + [CH2]C(=O)C=Cc1ccncc1 | 386.5
C-H: [CH2]C(=C)CC(=O)C=Cc1ccncc1 + hydrogen atom, [H] | 371.6
C-H: C=C(C)[CH]C(=O)C=Cc1ccncc1 + hydrogen atom, [H] | 344.1
C-C: [CH2]C(=C)C + O=[C]C=Cc1ccncc1 | 296.3

### C=CC(=O)CBr

C-H: [CH]=CC(=O)CBr + hydrogen atom, [H] | 464.4
C-H: C=[C]C(=O)CBr + hydrogen atom, [H] | 452.4
C-C: vinyl radical, [CH]=C + O=[C]CBr | 395.5
C-H: C=CC(=O)[CH]Br + hydrogen atom, [H] | 381.1
C-C: C=C[C]=O + [CH2]Br | 338.0
C-Br: [CH2]C(=O)C=C + bromine atom, [Br] | 262.3

### C=CC(=O)CC(=O)O

C-H: [CH]=CC(=O)CC(=O)O + hydrogen atom, [H] | 465.6
O-H: C=CC(=O)CC([O])=O + hydrogen atom, [H] | 462.9
C-O: C=CC(=O)C[C]=O + hydroxyl radical, [OH] | 458.0
C-H: C=[C]C(=O)CC(=O)O + hydrogen atom, [H] | 453.5
C-C: vinyl radical, [CH]=C + O=[C]CC(=O)O | 404.2
C-H: C=CC(=O)[CH]C(=O)O + hydrogen atom, [H] | 380.2
C-C: [CH2]C(=O)C=C + O=[C]O | 357.7
C-C: C=C[C]=O + [CH2]C(=O)O | 326.5